## Calculated conformers (isolated molecules, atoms numbered as in the SMILES, hydrogens last, from a machine-learned potential, ±0.4 kJ/mol)

### CO[C@@](O)(CP(C)C)C(C)C

conformer: shape | energy above the lowest (kJ/mol)
- 1: C1-O2-C3-O4 59°; O2-C3-O4-H15 67°; O2-C3-C5-P6 -60°; C3-C5-P6-C7 94°; O2-C3-C9-C10 -53° | 0.0
- 2: C1-O2-C3-O4 -63°; O2-C3-O4-H15 -61°; O2-C3-C5-P6 171°; C3-C5-P6-C7 83°; O2-C3-C9-C10 -68° | 10.2
- 3: C1-O2-C3-O4 -64°; O2-C3-O4-H15 -56°; O2-C3-C5-P6 -89°; C3-C5-P6-C7 175°; O2-C3-C9-C10 -63° | 16.4
- 4: C1-O2-C3-O4 -56°; O2-C3-O4-H15 165°; O2-C3-C5-P6 -177°; C3-C5-P6-C7 162°; O2-C3-C9-C10 -62° | 17.1
- 5: C1-O2-C3-O4 -64°; O2-C3-O4-H15 -60°; O2-C3-C5-P6 172°; C3-C5-P6-C7 75°; O2-C3-C9-C10 -73° | 19.2

### CC[C@@H]1C[C@@](/C=N/O)(S(C)(=O)=O)[C@@H]2C[C@H]12

- 1: C1-C2-C3-C4 -178°; C4-C5-C6-N7 12°; C6-N7-O8-H25 179°; C4-C5-S9-C10 -69° | 0.0
- 2: C1-C2-C3-C4 -62°; C4-C5-C6-N7 11°; C6-N7-O8-H25 178°; C4-C5-S9-C10 -69° | 0.5
- 3: C1-C2-C3-C4 -178°; C4-C5-C6-N7 -135°; C6-N7-O8-H25 -178°; C4-C5-S9-C10 175° | 2.1
- 4: C1-C2-C3-C4 -62°; C4-C5-C6-N7 -135°; C6-N7-O8-H25 -178°; C4-C5-S9-C10 175° | 2.8

### CC(C)[C@@H]1CCN(C(N)=O)C1

- 1: C1-C2-C4-C5 178°; C6-N7-C8-N9 177°; N7-C8-N9-H24 31° | 0.0
- 2: C1-C2-C4-C5 177°; C6-N7-C8-N9 7°; N7-C8-N9-H24 31° | 0.2
- 3: C1-C2-C4-C5 -178°; C6-N7-C8-N9 175°; N7-C8-N9-H24 31° | 6.6
- 4: C1-C2-C4-C5 53°; C6-N7-C8-N9 10°; N7-C8-N9-H24 32° | 6.7
- 5: C1-C2-C4-C5 -177°; C6-N7-C8-N9 8°; N7-C8-N9-H24 166° | 6.8

### CP(C)CSSCCN

- 1: C1-P2-C4-S5 -172°; P2-C4-S5-S6 -76°; C4-S5-S6-C7 90°; S5-S6-C7-C8 62°; S6-C7-C8-N9 61° | 0.0
- 2: C1-P2-C4-S5 -166°; P2-C4-S5-S6 -46°; C4-S5-S6-C7 -89°; S5-S6-C7-C8 61°; S6-C7-C8-N9 57° | 0.3
- 3: C1-P2-C4-S5 73°; P2-C4-S5-S6 -96°; C4-S5-S6-C7 -93°; S5-S6-C7-C8 67°; S6-C7-C8-N9 59° | 5.9
- 4: C1-P2-C4-S5 72°; P2-C4-S5-S6 -99°; C4-S5-S6-C7 -86°; S5-S6-C7-C8 -67°; S6-C7-C8-N9 -61° | 6.8
- 5: C1-P2-C4-S5 -81°; P2-C4-S5-S6 170°; C4-S5-S6-C7 -95°; S5-S6-C7-C8 66°; S6-C7-C8-N9 178° | 7.6

### CC[C@@H](O)C[C@@H]1C[C@H](C)[C@H](OC(F)(F)F)CO1

- 1: C1-C2-C3-O4 58°; C2-C3-O4-H24 166°; C2-C3-C5-C6 168°; C3-C5-C6-C7 -179°; C8-C10-O11-C12 136°; C5 on C6 equatorial; C9 on C8 equatorial; O11 on C10 axial; hydrogen bond O4-H···O17 1.95 Å | 0.0
- 2: C1-C2-C3-O4 167°; C2-C3-O4-H24 166°; C2-C3-C5-C6 168°; C3-C5-C6-C7 -178°; C8-C10-O11-C12 137°; C5 on C6 equatorial; C9 on C8 equatorial; O11 on C10 axial; hydrogen bond O4-H···O17 1.95 Å | 2.1
- 3: C1-C2-C3-O4 -60°; C2-C3-O4-H24 -53°; C2-C3-C5-C6 -178°; C3-C5-C6-C7 -57°; C8-C10-O11-C12 135°; C5 on C6 equatorial; C9 on C8 equatorial; O11 on C10 axial | 12.9
- 4: C1-C2-C3-O4 -65°; C2-C3-O4-H24 64°; C2-C3-C5-C6 176°; C3-C5-C6-C7 -66°; C8-C10-O11-C12 138°; C5 on C6 equatorial; C9 on C8 equatorial; O11 on C10 axial | 14.4
- 5: C1-C2-C3-O4 -62°; C2-C3-O4-H24 178°; C2-C3-C5-C6 65°; C3-C5-C6-C7 -96°; C8-C10-O11-C12 138°; C5 on C6 equatorial; C9 on C8 equatorial; O11 on C10 axial | 21.4

### COCC[C@@H](CO)S(C)(=O)=O

- 1: C1-O2-C3-C4 179°; O2-C3-C4-C5 -76°; C3-C4-C5-C6 56°; C4-C5-C6-O7 46°; C5-C6-O7-H22 -76°; hydrogen bond O7-H···O2 1.97 Å | 0.0
- 2: C1-O2-C3-C4 -178°; O2-C3-C4-C5 65°; C3-C4-C5-C6 85°; C4-C5-C6-O7 -161°; C5-C6-O7-H22 -61°; hydrogen bond O7-H···O11 2.04 Å | 4.4
- 3: C1-O2-C3-C4 179°; O2-C3-C4-C5 -62°; C3-C4-C5-C6 90°; C4-C5-C6-O7 -163°; C5-C6-O7-H22 -62°; hydrogen bond O7-H···O11 2.03 Å | 10.5
- 4: C1-O2-C3-C4 178°; O2-C3-C4-C5 54°; C3-C4-C5-C6 57°; C4-C5-C6-O7 52°; C5-C6-O7-H22 175° | 10.8
- 5: C1-O2-C3-C4 -177°; O2-C3-C4-C5 74°; C3-C4-C5-C6 -47°; C4-C5-C6-O7 -158°; C5-C6-O7-H22 -64°; hydrogen bond O7-H···O11 2.02 Å | 12.7